**Calculated heats of reaction (gas phase, 298.15 K, machine-learned potential, ±4 kJ/mol)**

reaction: type; ΔH (kJ/mol)
- CN(C)CC(=O)C(=O)Cc1ccc(Cl)cc1 + CN → CN=C(CN(C)C)C(=O)Cc1ccc(Cl)cc1 + O: imine formation with methylamine; -27
- COC(=O)CC(=O)C(=O)CCC#N + ClCl → N#CCCC(=O)C(=O)CC(=O)OCCl + Cl: chlorination of a saturated carbon; -117